Computed bond lengths and angles (isolated molecules, atoms numbered as in the SMILES, hydrogens last):

Cl[C@H]1CCCCC[C@@H]1/N=C\c1cccc2c1CCSC2:

| bond | length (Å) |
| --- | --- |
| Cl1-C2 | 1.809 |
| C2-C3 | 1.523 |
| C3-C4 | 1.530 |
| C4-C5 | 1.524 |
| C5-C6 | 1.527 |
| C6-C7 | 1.529 |
| C7-C8 | 1.532 |
| C8-N9 | 1.458 |
| N9=C10 | 1.273 |
| C10-C11 | 1.490 |
| C11:C12 | 1.397 |
| C12:C13 | 1.388 |
| C13:C14 | 1.390 |
| C14:C15 | 1.390 |
| C15:C16 | 1.400 |
| C16-C17 | 1.501 |
| C17-C18 | 1.529 |
| C18-S19 | 1.824 |
| S19-C20 | 1.822 |
| C8-C2 | 1.528 |
| C16:C11 | 1.397 |
| C20-C15 | 1.495 |

| angle | value (degrees) |
| --- | --- |
| Cl1-C2-C3 | 109.8 |
| Cl1-C2-C8 | 107.4 |
| C3-C2-C8 | 116.0 |
| C2-C3-C4 | 112.1 |
| C3-C4-C5 | 116.1 |
| C4-C5-C6 | 115.3 |
| C5-C6-C7 | 112.7 |
| C6-C7-C8 | 116.3 |
| C7-C8-N9 | 108.3 |
| C7-C8-C2 | 113.9 |
| N9-C8-C2 | 106.6 |
| C8-N9-C10 | 119.8 |
| N9-C10-C11 | 128.2 |
| C10-C11-C12 | 119.8 |

Cl[C@H]1CCCCCN1:

| bond | length (Å) |
| --- | --- |
| Cl1-C2 | 1.878 |
| C2-C3 | 1.520 |
| C3-C4 | 1.530 |
| C4-C5 | 1.529 |
| C5-C6 | 1.525 |
| C6-C7 | 1.523 |
| C7-N8 | 1.460 |
| N8-C2 | 1.401 |

| angle | value (degrees) |
| --- | --- |
| Cl1-C2-C3 | 106.2 |
| Cl1-C2-N8 | 112.8 |
| C3-C2-N8 | 114.3 |
| C2-C3-C4 | 114.0 |
| C3-C4-C5 | 112.6 |
| C4-C5-C6 | 115.7 |
| C5-C6-C7 | 114.7 |
| C6-C7-N8 | 110.8 |
| C7-N8-C2 | 118.4 |

Cl[C@H]1CCCOCNC1:

| bond | length (Å) |
| --- | --- |
| Cl1-C2 | 1.802 |
| C2-C3 | 1.522 |
| C3-C4 | 1.535 |
| C4-C5 | 1.529 |
| C5-O6 | 1.419 |
| O6-C7 | 1.397 |
| C7-N8 | 1.446 |
| N8-C9 | 1.459 |
| C9-C2 | 1.524 |

| angle | value (degrees) |
| --- | --- |
| Cl1-C2-C3 | 108.7 |
| Cl1-C2-C9 | 107.0 |
| C3-C2-C9 | 116.7 |
| C2-C3-C4 | 113.4 |
| C3-C4-C5 | 113.7 |
| C4-C5-O6 | 115.1 |
| C5-O6-C7 | 115.3 |
| O6-C7-N8 | 111.1 |
| C7-N8-C9 | 113.6 |
| N8-C9-C2 | 110.7 |

Cl[C@H]1CCCc2[nH]ncc21:

| bond | length (Å) |
| --- | --- |
| Cl1-C2 | 1.819 |
| C2-C3 | 1.526 |
| C3-C4 | 1.527 |
| C4-C5 | 1.532 |
| C5-C6 | 1.489 |
| C6:N7 | 1.350 |
| N7:N8 | 1.351 |
| N8:C9 | 1.326 |
| C9:C10 | 1.412 |
| C10-C2 | 1.481 |
| C10:C6 | 1.377 |

| angle | value (degrees) |
| --- | --- |
| Cl1-C2-C3 | 109.4 |
| Cl1-C2-C10 | 110.5 |
| C3-C2-C10 | 110.3 |
| C2-C3-C4 | 112.1 |
| C3-C4-C5 | 111.4 |
| C4-C5-C6 | 108.3 |
| C5-C6-N7 | 127.5 |
| C5-C6-C10 | 126.5 |
| N7-C6-C10 | 106.1 |
| C6-N7-N8 | 113.2 |
| N7-N8-C9 | 104.4 |
| N8-C9-C10 | 111.5 |
| C9-C10-C2 | 132.7 |
| C9-C10-C6 | 104.9 |

Cl[C@H]1CCCc2cnncc2C1:

| bond | length (Å) |
| --- | --- |
| Cl1-C2 | 1.800 |
| C2-C3 | 1.520 |
| C3-C4 | 1.526 |
| C4-C5 | 1.531 |
| C5-C6 | 1.499 |
| C6:C7 | 1.397 |
| C7:N8 | 1.329 |
| N8:N9 | 1.331 |
| N9:C10 | 1.329 |
| C10:C11 | 1.397 |
| C11-C12 | 1.502 |
| C12-C2 | 1.527 |
| C11:C6 | 1.386 |

| angle | value (degrees) |
| --- | --- |
| Cl1-C2-C3 | 107.7 |
| Cl1-C2-C12 | 107.9 |
| C3-C2-C12 | 114.9 |
| C2-C3-C4 | 115.3 |
| C3-C4-C5 | 114.7 |
| C4-C5-C6 | 113.3 |
| C5-C6-C7 | 120.9 |
| C5-C6-C11 | 123.1 |
| C7-C6-C11 | 116.0 |
| C6-C7-N8 | 125.1 |
| C7-N8-N9 | 118.9 |
| N8-N9-C10 | 118.8 |
| N9-C10-C11 | 125.0 |
| C10-C11-C12 | 120.2 |